# Enthalpies of isomers (calculated, gas phase, 298.15 K)

## C3H5F2NS (±0.7 kJ/mol)

isomer                enthalpy above the lowest of these (kJ/mol)
FC(F)[N@@]1C[C@H]1S   3.2
FC(F)[N@@]1C[C@@H]1S  0.0

## C8H15F (±1.7 kJ/mol)

isomer                 enthalpy above the lowest of these (kJ/mol)
C/C(=C\C(C)(C)C)CF     80.0
C[C@H]1CC[C@H](CF)CC1  0.0